Calculated heats of reaction (isolated molecules, 298.15 K, machine-learned potential, ±3 kJ/mol):

reaction: type | heat of reaction (kJ/mol)
- O=CC1CCCC(C(=O)O)N1 + C → C=O + CC1CCCC(C(=O)O)N1: exchange of groups with methane | 37
- O=CC1CCCC(C(=O)O)N1 + ClCl → O=CC1CC(Cl)CC(C(=O)O)N1 + Cl: chlorination of a saturated carbon | -123
- O=CC1CCCC(C(=O)O)N1 + O → O=C(O)C1CCCC(C(O)O)N1: hydration of the carbonyl group | -43
- O=CC1CCCC(C(=O)O)N1 + C#N → N#CC(O)C1CCCC(C(=O)O)N1: addition of hydrogen cyanide to the carbonyl group | -67
- Cc1ccc(C(=COC(F)(F)F)C2CC2)cc1 + O → Cc1ccc(C(C2CC2)C(O)OC(F)(F)F)cc1: addition of water to the C=C bond | -64
- Cc1ccc(C(=COC(F)(F)F)C2CC2)cc1 + ClCl → Cc1ccc(C(=COC(F)(F)F)C2CC2)cc1Cl + Cl: chlorination of the aromatic ring | -125
- Cc1ccc(C(=COC(F)(F)F)C2CC2)cc1 + ClCl → Cc1ccc(C(=COC(F)(F)F)C2CC2)c(Cl)c1 + Cl: chlorination of the aromatic ring | -123
- Cc1ccc(C(=COC(F)(F)F)C2CC2)cc1 + C=CC=C → Cc1ccc(C2(C3CC3)CC=CCC2OC(F)(F)F)cc1: Diels-Alder reaction with 1,3-butadiene | -155
- CCOC(=O)NCC#N + C → CC#N + CCOC(=O)NC: exchange of groups with methane | -4
- CCOC(=O)NCC#N + ClCl → CCOC(=O)NC(Cl)C#N + Cl: chlorination of a saturated carbon | -101
- CCOC(=O)NCC#N + O → CCOC(=O)NCC(N)=O: addition of water to the C≡N bond | -94
- CCOC(=O)NCC#N + O → CCO + N#CCNC(=O)O: hydrolysis of the C(=O)-O bond | 20
- Sc1nc(Br)cc(-c2ccccc2)n1 + Cl → Sc1nc(Cl)cc(-c2ccccc2)n1 + Br: exchange of bromine for chlorine | 2
- Sc1nc(Br)cc(-c2ccccc2)n1 + O[N+](=O)[O-] → O=[N+]([O-])c1c(Br)nc(S)nc1-c1ccccc1 + O: nitration of the aromatic ring with nitric acid | -77
- Sc1nc(Br)cc(-c2ccccc2)n1 + O[N+](=O)[O-] → O=[N+]([O-])c1ccccc1-c1cc(Br)nc(S)n1 + O: nitration of the aromatic ring with nitric acid | -102
- Sc1nc(Br)cc(-c2ccccc2)n1 + ClCl → Sc1nc(Br)cc(-c2cccc(Cl)c2)n1 + Cl: chlorination of the aromatic ring | -121
- N#CCC(=O)CCc1ccccc1 + O[N+](=O)[O-] → N#CCC(=O)CCc1cccc([N+](=O)[O-])c1 + O: nitration of the aromatic ring with nitric acid | -128
- N#CCC(=O)CCc1ccccc1 + C → CCCc1ccccc1 + N#CCC=O: exchange of groups with methane | 49
- N#CCC(=O)CCc1ccccc1 + ClCl → N#CCC(=O)CCc1cccc(Cl)c1 + Cl: chlorination of the aromatic ring | -122
- N#CCC(=O)CCc1ccccc1 + O[N+](=O)[O-] → N#CCC(=O)CCc1ccccc1[N+](=O)[O-] + O: nitration of the aromatic ring with nitric acid | -119
- CCCCC(C)C(C)(C)C + C → CCC + CCC(C)C(C)(C)C: exchange of groups with methane | 12
- CCCCC(C)C(C)(C)C + ClCl → CC(CCCCCl)C(C)(C)C + Cl: chlorination of a saturated carbon | -121
- CCCCC(C)C(C)(C)C + C → CC + CCCCCC(C)(C)C: exchange of groups with methane | 4
- CCCCC(C)C(C)(C)C + ClCl → CCC(Cl)CC(C)C(C)(C)C + Cl: chlorination of a saturated carbon | -138
- Nc1cccc(F)c1C=NO + C → C=NO + Cc1c(N)cccc1F: exchange of groups with methane | 42
- Nc1cccc(F)c1C=NO + [H][H] → Nc1cccc(F)c1CNO: hydrogenation of the C=N bond | -47
- Nc1cccc(F)c1C=NO + ClCl → Nc1c(Cl)ccc(F)c1C=NO + Cl: chlorination of the aromatic ring | -125
- Nc1cccc(F)c1C=NO + O[N+](=O)[O-] → Nc1c([N+](=O)[O-])ccc(F)c1C=NO + O: nitration of the aromatic ring with nitric acid | -132
- CCOC(=O)C(N)C1CC1 + C → CC1CC1 + CCOC(=O)CN: exchange of groups with methane | 21
- CCOC(=O)C(N)C1CC1 + ClCl → CC(Cl)OC(=O)C(N)C1CC1 + Cl: chlorination of a saturated carbon | -129
- CCOC(=O)C(N)C1CC1 + C → CCOC(C)=O + NCC1CC1: exchange of groups with methane | 19
- CCOC(=O)C(N)C1CC1 + [H][H] → CCOC(=O)C(N)C(C)C: opening of the three-membered ring with hydrogen | -159
- Cc1ccc(C2C=C2Oc2ccccc2)cc1 + BrBr → Cc1ccc(C2C(Br)C2(Br)Oc2ccccc2)cc1: addition of bromine to the C=C bond | -200
- Cc1ccc(C2C=C2Oc2ccccc2)cc1 + ClCl → Cc1ccc(C2C=C2Oc2ccccc2)c(Cl)c1 + Cl: chlorination of the aromatic ring | -125
- Cc1ccc(C2C=C2Oc2ccccc2)cc1 + O → Cc1ccc(C2C(O)C2Oc2ccccc2)cc1: addition of water to the C=C bond | -132
- Cc1ccc(C2C=C2Oc2ccccc2)cc1 + Br → Cc1ccc(C2CC2(Br)Oc2ccccc2)cc1: addition of hydrogen bromide to the C=C bond | -168
- CCC1CC(N)C(=O)O1 + ClCl → CCC1(Cl)CC(N)C(=O)O1 + Cl: chlorination of a saturated carbon | -136
- CCC1CC(N)C(=O)O1 + C → CC + CC1CC(N)C(=O)O1: exchange of groups with methane | 12
- CCC1CC(N)C(=O)O1 + ClCl → NC1CC(CCCl)OC1=O + Cl: chlorination of a saturated carbon | -119
- Cc1csc(S)n1 + ClCl → Sc1nc(CCl)cs1 + Cl: chlorination of a saturated carbon | -107
- Cc1csc(S)n1 + O[N+](=O)[O-] → Cc1nc(S)sc1[N+](=O)[O-] + O: nitration of the aromatic ring with nitric acid | -104
- NC(=O)c1cccc(NCC(=O)O)c1 + CO → COC(=O)CNc1cccc(C(N)=O)c1 + O: esterification with methanol | -22
- NC(=O)c1cccc(NCC(=O)O)c1 + O[N+](=O)[O-] → NC(=O)c1cc(NCC(=O)O)cc([N+](=O)[O-])c1 + O: nitration of the aromatic ring with nitric acid | -123
- NC(=O)c1cccc(NCC(=O)O)c1 + O → N + O=C(O)CNc1cccc(C(=O)O)c1: hydrolysis of the C(=O)-N bond | 2
- NC(=O)c1cccc(NCC(=O)O)c1 + ClCl → NC(=O)c1cccc(NC(Cl)C(=O)O)c1 + Cl: chlorination of a saturated carbon | -123